# Calculated bonds broken and formed (gas phase, 298.15 K, bond dissociation enthalpies in kJ/mol, from a machine-learned potential, ±2 kJ/mol)

CCc1cscc1C(C)(C)C + Cl -> CC(C)(C)c1cscc1Cl + CC: ΔH 27.8 kJ/mol
  broken: C-C in CCc1cscc1C(C)(C)C 421.4, Cl-H in Cl 431.1
  formed: C-Cl in CC(C)(C)c1cscc1Cl 401.9, C-H in CC 422.8

CCc1cscc1C1CC1 + N -> CCN + c1cc(C2CC2)cs1: ΔH 51.1 kJ/mol
  broken: C-C in CCc1cscc1C1CC1 437.2, N-H in N 448.6
  formed: C-N in CCN 356.1, C-H in c1cc(C2CC2)cs1 478.6

CCc1cscc1CO + [H][H] -> CCc1cscc1C + O: ΔH -94.6 kJ/mol
  broken: C-O in CCc1cscc1CO 340.6, H-H in [H][H] 435.4
  formed: C-H in CCc1cscc1C 374.2, O-H in O 496.4